## Proton affinities, computed (isolated molecules, 298.15 K, machine-learned potential, ±0.02 eV)

### NCC1CCC1C(N)=O

ion formed: atom; proton affinity (eV)
NC(=O)C1CCC1C[NH3+]: N; 10.208

### CP(C)C(=N)CC#N

CP(C)C(=[NH2+])CC#N: N; 9.540
C[PH+](C)C(=N)CC#N: P; 9.445
CP(C)C(=N)CC#[NH+]: N; 8.503

### NC(=S)CBr

NC(=[SH+])CBr: S; 8.884